Electron affinities of radicals, computed (isolated molecules, 298.15 K, ±2 kJ/mol):

radical: anion, electron affinity (kJ/mol)
[CH2]C(=O)c1cccc(CC)n1: [CH2-]C(=O)c1cccc(CC)n1, 193.6